**Reaction energies (calculated, isolated molecules, 298.15 K, ±3 kJ/mol)**

| reaction | reaction enthalpy (kJ/mol) | Gibbs energy of reaction (kJ/mol) |
| --- | --- | --- |
| O=C(O)n1cnnn1 + ClCl → O=C(O)n1nnnc1Cl + Cl | -90 | -88 |
| NC(=O)c1nnns1 + C → Cc1nnns1 + NC=O | 24 | 12 |
| c1coc(N2CC2)c1 + ClCl → ClC1CN1c1ccco1 + Cl | -122 | -120 |